Bond dissociation enthalpies (calculated, isolated molecules, 298.15 K, from a machine-learned potential, ±1.9 kJ/mol)

C=CC(=C)C(C)(C)C:

bond,radicals formed,bond dissociation enthalpy (kJ/mol)
C-C,[CH]=C (vinyl radical) + C=[C]C(C)(C)C,455
C-C,C=[C]C=C + C[C](C)C (tert-butyl radical),354
C-C,C=CC(=C)[C](C)C + [CH3] (methyl radical),311
C-H,[CH]=CC(=C)C(C)(C)C + [H] (hydrogen atom),459
C-H,C=[C]C(=C)C(C)(C)C + [H] (hydrogen atom),414
C-H,[CH]=C(C=C)C(C)(C)C + [H] (hydrogen atom),465
C-H,[CH2]C(C)(C)C(=C)C=C + [H] (hydrogen atom),425

C=CC(=C)C(F)(F)F:

bond,radicals formed,bond dissociation enthalpy (kJ/mol)
C-C,[CH]=C (vinyl radical) + C=[C]C(F)(F)F,487
C-C,C=[C]C=C + F[C](F)F,410
C-F,C=CC(=C)[C](F)F + [F] (fluorine atom),492
C-H,[CH]=CC(=C)C(F)(F)F + [H] (hydrogen atom),469
C-H,C=[C]C(=C)C(F)(F)F + [H] (hydrogen atom),429
C-H,[CH]=C(C=C)C(F)(F)F + [H] (hydrogen atom),475

C=CC(=C)C(F)F:

bond,radicals formed,bond dissociation enthalpy (kJ/mol)
C-C,[CH]=C (vinyl radical) + C=[C]C(F)F,483
C-C,C=[C]C=C + F[CH]F,393
C-F,C=CC(=C)[CH]F + [F] (fluorine atom),447
C-H,[CH]=CC(=C)C(F)F + [H] (hydrogen atom),466
C-H,C=[C]C(=C)C(F)F + [H] (hydrogen atom),426
C-H,[CH]=C(C=C)C(F)F + [H] (hydrogen atom),473
C-H,C=CC(=C)[C](F)F + [H] (hydrogen atom),387